# Calculated conformers (isolated molecules, atoms numbered as in the SMILES, hydrogens last, from a machine-learned potential, ±0.4 kJ/mol)

## C=CC/C=C\CO[C@H](C=C)C(N)=O

conformer: shape, ΔE (kJ/mol)
- 1: C1-C2-C3-C4 -115°; C2-C3-C4-C5 -119°; C4-C5-C6-O7 111°; C5-C6-O7-C8 -70°; C6-O7-C8-C9 -83°, 0.00
- 2: C1-C2-C3-C4 -121°; C2-C3-C4-C5 83°; C4-C5-C6-O7 132°; C5-C6-O7-C8 -175°; C6-O7-C8-C9 -160°, 3.61
- 3: C1-C2-C3-C4 12°; C2-C3-C4-C5 -103°; C4-C5-C6-O7 119°; C5-C6-O7-C8 174°; C6-O7-C8-C9 -87°, 4.09
- 4: C1-C2-C3-C4 -121°; C2-C3-C4-C5 119°; C4-C5-C6-O7 -79°; C5-C6-O7-C8 -178°; C6-O7-C8-C9 -159°, 5.08
- 5: C1-C2-C3-C4 112°; C2-C3-C4-C5 75°; C4-C5-C6-O7 -96°; C5-C6-O7-C8 -71°; C6-O7-C8-C9 -142°, 9.10

## C=C(/C=C\B(O)O)c1ccco1

- 1: C1-C2-C3-C4 -60°; C3-C4-B5-O6 -179°; C4-B5-O6-H17 179°; C4-B5-O7-H18 4°; C1-C2-C8-C9 175°, 0.00
- 2: C1-C2-C3-C4 47°; C3-C4-B5-O6 -125°; C4-B5-O6-H17 4°; C4-B5-O7-H18 -180°; C1-C2-C8-C9 -174°, 14.17
- 3: C1-C2-C3-C4 -53°; C3-C4-B5-O6 2°; C4-B5-O6-H17 -177°; C4-B5-O7-H18 -1°; C1-C2-C8-C9 172°, 16.08
- 4: C1-C2-C3-C4 -53°; C3-C4-B5-O6 158°; C4-B5-O6-H17 178°; C4-B5-O7-H18 -178°; C1-C2-C8-C9 174°, 25.65

## CN(C)C1=C[C@H](c2ccc([N+](=O)[O-])cc2)C1

- 1: C1-N2-C4-C5 151°; C5-C6-C7-C8 -31°; C9-C10-N11-O12 -179°, 0.00
- 2: C1-N2-C4-C5 -152°; C5-C6-C7-C8 -37°; C9-C10-N11-O12 179°, 0.68

## O=C(Cc1[nH]cnc1/N=N/c1cncnc1)c1cccnc1

- 1: O1-C2-C3-C4 75°; C2-C3-C4-N5 -59°; N7-C8-N9-N10 169°; N9-N10-C11-C12 -15°; O1-C2-C17-C18 12°, 0.00
- 2: O1-C2-C3-C4 -83°; C2-C3-C4-N5 61°; N7-C8-N9-N10 1°; N9-N10-C11-C12 171°; O1-C2-C17-C18 166°, 0.11
- 3: O1-C2-C3-C4 -17°; C2-C3-C4-N5 31°; N7-C8-N9-N10 3°; N9-N10-C11-C12 -171°; O1-C2-C17-C18 5°; hydrogen bond N5-H···O1 2.13 Å, 0.34
- 4: O1-C2-C3-C4 84°; C2-C3-C4-N5 -60°; N7-C8-N9-N10 1°; N9-N10-C11-C12 13°; O1-C2-C17-C18 9°, 0.59
- 5: O1-C2-C3-C4 -20°; C2-C3-C4-N5 33°; N7-C8-N9-N10 1°; N9-N10-C11-C12 171°; O1-C2-C17-C18 -171°; hydrogen bond N5-H···O1 2.14 Å, 2.17

## C=CO[C@H](C#CC)/C=C/[N+](=O)[O-]

- 1: C1-C2-O3-C4 3°; C2-O3-C4-C5 -73°; O3-C4-C8-C9 2°; C8-C9-N10-O11 -178°, 0.00
- 2: C1-C2-O3-C4 3°; C2-O3-C4-C5 -74°; O3-C4-C8-C9 -124°; C8-C9-N10-O11 -180°, 4.12
- 3: C1-C2-O3-C4 -8°; C2-O3-C4-C5 -157°; O3-C4-C8-C9 7°; C8-C9-N10-O11 2°, 5.46
- 4: C1-C2-O3-C4 -168°; C2-O3-C4-C5 -63°; O3-C4-C8-C9 2°; C8-C9-N10-O11 2°, 5.99
- 5: C1-C2-O3-C4 167°; C2-O3-C4-C5 51°; O3-C4-C8-C9 -3°; C8-C9-N10-O11 0°, 7.52

## O[C@H]1Cc2ccccc21

- 1: H10-O1-C2-C3 -62°, 0.00
- 2: H10-O1-C2-C3 83°, 5.05
- 3: H10-O1-C2-C3 -173°, 5.30